## Conformers, calculated (isolated molecules, atoms numbered as in the SMILES, hydrogens last, ±0.004 eV)

### COc1ccnc(C=O)c1

conformer	shape	energy above the lowest (eV)
1	C1-O2-C3-C4 180°; N6-C7-C8-O9 -179°	0.000
2	C1-O2-C3-C4 0°; N6-C7-C8-O9 179°	0.034
3	C1-O2-C3-C4 -1°; N6-C7-C8-O9 1°	0.211
4	C1-O2-C3-C4 180°; N6-C7-C8-O9 0°	0.223

### C[S@](=O)[C@H](Br)CC(F)(F)F

conformer	shape	energy above the lowest (eV)
1	C1-S2-C4-Br5 -73°; S2-C4-C6-C7 -163°; C4-C6-C7-F8 -68°	0.000
2	C1-S2-C4-Br5 -74°; S2-C4-C6-C7 71°; C4-C6-C7-F8 76°	0.094
3	C1-S2-C4-Br5 61°; S2-C4-C6-C7 -148°; C4-C6-C7-F8 58°	0.113
4	C1-S2-C4-Br5 -157°; S2-C4-C6-C7 -152°; C4-C6-C7-F8 178°	0.118

### C[S@](=O)[C@@H](Br)CC(F)(F)F

conformer	shape	energy above the lowest (eV)
1	C1-S2-C4-Br5 -68°; S2-C4-C6-C7 153°; C4-C6-C7-F8 -176°	0.000
2	C1-S2-C4-Br5 54°; S2-C4-C6-C7 160°; C4-C6-C7-F8 68°	0.067
3	C1-S2-C4-Br5 57°; S2-C4-C6-C7 77°; C4-C6-C7-F8 -65°	0.069
4	C1-S2-C4-Br5 -79°; S2-C4-C6-C7 65°; C4-C6-C7-F8 -79°	0.172
5	C1-S2-C4-Br5 161°; S2-C4-C6-C7 148°; C4-C6-C7-F8 -178°	0.188

### C=CCCC(=O)C(C)(C)C

conformer	shape	energy above the lowest (eV)
1	C1-C2-C3-C4 -114°; C2-C3-C4-C5 -66°; C3-C4-C5-O6 -21°; C4-C5-C7-C8 165°	0.000
2	C1-C2-C3-C4 -111°; C2-C3-C4-C5 72°; C3-C4-C5-O6 32°; C4-C5-C7-C8 -49°	0.011
3	C1-C2-C3-C4 110°; C2-C3-C4-C5 -71°; C3-C4-C5-O6 -36°; C4-C5-C7-C8 172°	0.011
4	C1-C2-C3-C4 -118°; C2-C3-C4-C5 -178°; C3-C4-C5-O6 13°; C4-C5-C7-C8 -165°	0.015
5	C1-C2-C3-C4 -117°; C2-C3-C4-C5 -178°; C3-C4-C5-O6 -8°; C4-C5-C7-C8 43°	0.020

### CS[C@H](NCCO)C(=O)O

conformer	shape	energy above the lowest (eV)
1	C1-S2-C3-N4 52°; S2-C3-N4-C5 53°; C3-N4-C5-C6 173°; N4-C5-C6-O7 59°; C5-C6-O7-H20 -91°	0.000
2	C1-S2-C3-N4 -154°; S2-C3-N4-C5 57°; C3-N4-C5-C6 163°; N4-C5-C6-O7 -59°; C5-C6-O7-H20 46°	0.026
3	C1-S2-C3-N4 60°; S2-C3-N4-C5 175°; C3-N4-C5-C6 -173°; N4-C5-C6-O7 62°; C5-C6-O7-H20 -171°	0.095
4	C1-S2-C3-N4 -74°; S2-C3-N4-C5 179°; C3-N4-C5-C6 -81°; N4-C5-C6-O7 -54°; C5-C6-O7-H20 37°; hydrogen bond O7-H···N4 2.22 Å	0.102
5	C1-S2-C3-N4 -78°; S2-C3-N4-C5 151°; C3-N4-C5-C6 -175°; N4-C5-C6-O7 61°; C5-C6-O7-H20 -174°; hydrogen bond O10-H···N4 1.91 Å	0.124

### C/N=N/CN

conformer	shape	energy above the lowest (eV)
1	N2-N3-C4-N5 123°; N3-C4-N5-H11 -62°	0.000
2	N2-N3-C4-N5 131°; N3-C4-N5-H11 68°	0.123
3	N2-N3-C4-N5 -115°; N3-C4-N5-H11 84°	0.131